# Computed reaction energies (gas phase, 298.15 K, from a machine-learned potential, ±0.7 kcal/mol)

reaction: type; reaction enthalpy (kcal/mol)
COCC(O)COP(=O)(OC)OC + ClCl = COCC(O)C(Cl)OP(=O)(OC)OC + Cl: chlorination of a saturated carbon; -28.3
COCC(O)COP(=O)(OC)OC + C = CCOC + COP(=O)(OC)OCCO: exchange of groups with methane; 5.2
COCC(O)COP(=O)(OC)OC + O = CO + COCC(O)COP(=O)(O)OC: hydrolysis of the phosphate; 1.7
COCC(O)COP(=O)(OC)OC = COCC=COP(=O)(OC)OC + O: loss of water; 14.2
Nc1ccc(Br)cc1O + ClCl = Nc1cc(Cl)c(Br)cc1O + Cl: chlorination of the aromatic ring; -27.1
Nc1ccc(Br)cc1O + O[N+](=O)[O-] = Nc1cc([N+](=O)[O-])c(Br)cc1O + O: nitration of the aromatic ring with nitric acid; -24.5
Nc1ccc(Br)cc1O + ClCl = Nc1ccc(Br)c(Cl)c1O + Cl: chlorination of the aromatic ring; -29.1
Nc1ccc(Br)cc1O + Cl = Nc1ccc(Cl)cc1O + Br: exchange of bromine for chlorine; 1.2
C=CC(Br)SC=CN(C)C + N = C=CC(N)SC=CN(C)C + Br: exchange of bromine for amino; 2.3
C=CC(Br)SC=CN(C)C + [H][H] = CCC(Br)SC=CN(C)C: hydrogenation of the C=C bond; -31.6
C=CC(Br)SC=CN(C)C + OO = C=CC(Br)S(=O)C=CN(C)C + O: oxidation of the sulfur atom with hydrogen peroxide; -52.1
C=CC(Br)SC=CN(C)C + C=CC=C = CN(C)C=CSC(Br)C1CC=CCC1: Diels-Alder reaction with 1,3-butadiene; -40.5